Conformers, computed (isolated molecules, atoms numbered as in the SMILES, hydrogens last, machine-learned potential, ±0.004 eV):

CC(C)(C)[C@H](O)[C@H](O)Cc1ccco1:

| conformer | shape | ΔE (eV) |
| --- | --- | --- |
| 1 | C1-C2-C5-O6 47°; C2-C5-O6-H25 179°; C2-C5-C7-O8 -176°; C5-C7-O8-H27 -165°; C5-C7-C9-C10 169°; hydrogen bond O6-H···O8 2.18 Å | 0.000 |
| 2 | C1-C2-C5-O6 -63°; C2-C5-O6-H25 155°; C2-C5-C7-O8 -77°; C5-C7-O8-H27 -74°; C5-C7-C9-C10 52° | 0.059 |
| 3 | C1-C2-C5-O6 -43°; C2-C5-O6-H25 -55°; C2-C5-C7-O8 -50°; C5-C7-O8-H27 -166°; C5-C7-C9-C10 -170° | 0.094 |
| 4 | C1-C2-C5-O6 50°; C2-C5-O6-H25 167°; C2-C5-C7-O8 -173°; C5-C7-O8-H27 -98°; C5-C7-C9-C10 60° | 0.124 |

CC(C)(C)C[C@H](O)[C@@H](O)C=O:

| conformer | shape | ΔE (eV) |
| --- | --- | --- |
| 1 | C1-C2-C5-C6 177°; C2-C5-C6-O7 -81°; C5-C6-O7-H24 -167°; C5-C6-C8-O9 166°; C6-C8-O9-H26 119°; hydrogen bond O7-H···O9 2.11 Å; hydrogen bond O9-H···O11 2.01 Å | 0.000 |
| 2 | C1-C2-C5-C6 52°; C2-C5-C6-O7 -87°; C5-C6-O7-H24 56°; C5-C6-C8-O9 -68°; C6-C8-O9-H26 127°; hydrogen bond O9-H···O11 2.03 Å | 0.013 |
| 3 | C1-C2-C5-C6 -176°; C2-C5-C6-O7 -145°; C5-C6-O7-H24 -70°; C5-C6-C8-O9 63°; C6-C8-O9-H26 129°; hydrogen bond O9-H···O11 2.03 Å | 0.014 |
| 4 | C1-C2-C5-C6 62°; C2-C5-C6-O7 -77°; C5-C6-O7-H24 165°; C5-C6-C8-O9 63°; C6-C8-O9-H26 41°; hydrogen bond O7-H···O11 2.25 Å; hydrogen bond O9-H···O7 2.27 Å | 0.054 |

CC(C)(C)C[C@H](O)[C@H](O)CN:

| conformer | shape | ΔE (eV) |
| --- | --- | --- |
| 1 | C1-C2-C5-C6 -173°; C2-C5-C6-O7 -74°; C5-C6-O7-H24 -178°; C5-C6-C8-O9 179°; C6-C8-O9-H26 -104°; hydrogen bond O9-H···N11 2.05 Å | 0.000 |
| 2 | C1-C2-C5-C6 161°; C2-C5-C6-O7 -169°; C5-C6-O7-H24 -74°; C5-C6-C8-O9 175°; C6-C8-O9-H26 -26°; hydrogen bond O7-H···N11 1.99 Å; hydrogen bond O9-H···O7 2.09 Å | 0.027 |
| 3 | C1-C2-C5-C6 172°; C2-C5-C6-O7 -86°; C5-C6-O7-H24 49°; C5-C6-C8-O9 -62°; C6-C8-O9-H26 -157°; hydrogen bond O9-H···N11 2.11 Å | 0.056 |
| 4 | C1-C2-C5-C6 -44°; C2-C5-C6-O7 -53°; C5-C6-O7-H24 -83°; C5-C6-C8-O9 74°; C6-C8-O9-H26 -102°; hydrogen bond O7-H···O9 2.14 Å; hydrogen bond O9-H···N11 2.01 Å | 0.080 |
| 5 | C1-C2-C5-C6 -56°; C2-C5-C6-O7 -70°; C5-C6-O7-H24 -162°; C5-C6-C8-O9 -58°; C6-C8-O9-H26 -179°; hydrogen bond O7-H···N11 1.91 Å | 0.128 |